Conformers of COCC[C@H](O)CCO, computed (gas phase, atoms numbered as in the SMILES, hydrogens last, from a machine-learned potential, ±0.1 kcal/mol):

conformer,shape,relative energy (kcal/mol)
1,C1-O2-C3-C4 180°; O2-C3-C4-C5 -57°; C3-C4-C5-O6 71°; C4-C5-O6-H18 -45°; C4-C5-C7-C8 -174°; hydrogen bond O6-H···O2 1.93 Å; hydrogen bond O9-H···O6 1.97 Å,0.00
2,C1-O2-C3-C4 -176°; O2-C3-C4-C5 -44°; C3-C4-C5-O6 -43°; C4-C5-O6-H18 70°; C4-C5-C7-C8 -178°; hydrogen bond O6-H···O2 2.29 Å; hydrogen bond O9-H···O6 1.98 Å,1.13
3,C1-O2-C3-C4 -73°; O2-C3-C4-C5 -42°; C3-C4-C5-O6 -43°; C4-C5-O6-H18 70°; C4-C5-C7-C8 -178°; hydrogen bond O6-H···O2 2.28 Å; hydrogen bond O9-H···O6 1.98 Å,1.92
4,C1-O2-C3-C4 -179°; O2-C3-C4-C5 60°; C3-C4-C5-O6 -71°; C4-C5-O6-H18 42°; C4-C5-C7-C8 -85°; hydrogen bond O6-H···O2 1.95 Å,2.58
5,C1-O2-C3-C4 178°; O2-C3-C4-C5 -56°; C3-C4-C5-O6 73°; C4-C5-O6-H18 -45°; C4-C5-C7-C8 -170°; hydrogen bond O6-H···O2 1.98 Å,3.13